Geometry (calculated, isolated molecules, Å, at the energy minimum):

19
C5H8F2O3S
H 2.6417 0.9538 -1.1618
O -0.1439 -0.9529 -2.1062
C 1.0115 -1.0638 0.2474
H 0.0601 -1.0659 2.0696
H -2.6881 1.3050 1.6459
F -0.8041 1.6607 2.1735
S 1.1576 -0.8314 -1.4927
O -1.3561 0.7392 -0.4135
H 1.8868 -1.5538 0.6513
H -2.0977 -0.8961 0.6209
C 1.6905 0.8387 -1.6736
H 0.9301 1.4943 -1.2593
H 1.8121 0.9986 -2.7431
C -0.0279 -0.7700 1.0297
O 2.2101 -1.6976 -1.9256
F -1.9639 -0.0097 2.9676
C -1.3393 -0.1067 0.7015
H -1.2083 0.1928 -1.1998
C -1.7713 0.7646 1.8680
SMILES: CS(=O)(=O)/C=C\[C@H](O)C(F)F

29
C12H15ClO
C -1.7854 3.5371 0.2120
C -0.6191 -2.5959 -0.2617
C -1.8417 2.1568 0.3109
C -0.7004 1.4316 0.6600
H 0.5687 -2.7653 1.5439
H 1.3933 1.5626 1.1711
H -0.3075 -1.1845 -1.8765
C 0.3067 -1.7893 -1.2055
H 2.0739 -1.3088 -0.0374
H -2.7594 1.6163 0.1279
H 1.8327 -2.0429 -2.7220
C 1.1669 -2.6471 -2.1110
C -0.2437 -2.1494 1.1562
C 1.1180 -0.8495 -0.2965
H -1.0735 -2.1848 1.8586
H 1.3166 0.1139 -0.7623
H 0.5577 -3.2739 -2.7563
C -0.5929 4.2158 0.4567
C 0.5377 3.4909 0.8014
H 1.4703 4.0025 0.9937
H 0.8317 -0.3701 1.8374
C 0.2792 -0.7361 0.9705
H -2.6762 4.0870 -0.0577
O -0.8704 0.0843 0.7502
H -1.6598 -2.3554 -0.4682
H -0.4900 -3.6692 -0.3919
H -0.5495 5.2922 0.3784
C 0.4968 2.1005 0.9052
Cl 2.2194 -3.7691 -1.1871
SMILES: ClC[C@H]1CC[C@H](Oc2ccccc2)C1

22
C9H11NO
H -0.6344 -1.4573 3.8739
H 0.8570 -1.3209 2.1932
H -1.1200 -0.5099 -0.8221
C 3.1160 0.2514 -2.1787
C 0.5412 -0.4450 -2.1623
O -2.5770 -0.9333 3.7694
C -0.2038 1.3981 -0.6199
N 0.6349 -0.7389 0.2395
H 4.1407 0.5301 -2.1883
C -0.1130 -0.0885 -0.8204
C -1.3541 2.0488 -0.4656
C -1.4753 -1.0611 3.2704
H 0.4585 -1.5204 -2.3223
H -0.0004 0.0573 -2.9630
C 0.1345 -0.9305 1.4851
C 1.9516 -0.0606 -2.2041
H -1.9121 -0.3211 1.2746
H 1.6354 -0.7443 0.1342
H -1.3827 3.1188 -0.3232
C -1.1359 -0.7285 1.9043
H -2.3015 1.5247 -0.4747
H 0.7404 1.9312 -0.6000
SMILES: C#CC[C@H](C=C)N/C=C/C=O